Bond dissociation enthalpies (computed, isolated molecules, 298.15 K, machine-learned potential, ±0.02 eV)

**O=C(CC1CC1)OCF**

bond: radicals formed | bond dissociation enthalpy (eV)
C-F: [CH2]OC(=O)CC1CC1 + fluorine atom ([F]) | 4.991
C-H: O=C(CC1[CH]C1)OCF + hydrogen atom ([H]) | 4.725
C-H: O=C(C[C]1CC1)OCF + hydrogen atom ([H]) | 4.636
C-H: O=C(CC1CC1)O[CH]F + hydrogen atom ([H]) | 4.405
C-C: [CH2]C(=O)OCF + [CH]1CC1 | 4.111
C-O: O=[C]CC1CC1 + [O]CF | 4.107
C-O: [O]C(=O)CC1CC1 + [CH2]F | 4.069
C-C: O=[C]OCF + [CH2]C1CC1 | 3.944
C-H: O=C([CH]C1CC1)OCF + hydrogen atom ([H]) | 3.898

**O=C(CCO)OCBr**

O-H: [O]CCC(=O)OCBr + hydrogen atom ([H]) | 4.667
C-H: O=C(CCO)O[CH]Br + hydrogen atom ([H]) | 4.325
C-O: O=[C]CCO + [O]CBr | 4.224
C-C: O=[C]OCBr + [CH2]CO | 4.209
C-H: O=C([CH]CO)OCBr + hydrogen atom ([H]) | 4.169
C-O: [CH2]CC(=O)OCBr + hydroxyl radical ([OH]) | 4.166
C-H: O=C(C[CH]O)OCBr + hydrogen atom ([H]) | 4.142
C-O: [O]C(=O)CCO + [CH2]Br | 3.824
C-C: [CH2]C(=O)OCBr + [CH2]O | 3.684
C-Br: [CH2]OC(=O)CCO + bromine atom ([Br]) | 2.949

**O=C(CCl)OCCO**

O-H: [O]CCOC(=O)CCl + hydrogen atom ([H]) | 4.627
C-H: O=C(CCl)O[CH]CO + hydrogen atom ([H]) | 4.317
C-O: O=[C]CCl + [O]CCO | 4.254
C-O: [CH2]COC(=O)CCl + hydroxyl radical ([OH]) | 4.138
C-H: O=C([CH]Cl)OCCO + hydrogen atom ([H]) | 3.988
C-H: O=C(CCl)OC[CH]O + hydrogen atom ([H]) | 3.978
C-O: [O]C(=O)CCl + [CH2]CO | 3.945
C-C: O=[C]OCCO + [CH2]Cl | 3.800
C-C: [CH2]OC(=O)CCl + [CH2]O | 3.796
C-Cl: [CH2]C(=O)OCCO + chlorine atom ([Cl]) | 3.299